Geometry of COCN1CC[C@@H]2C[C@H](N)[C@H]2C1, C9H18N2O (computed, isolated molecules, Å, at the energy minimum)

Rotational constants (GHz): 1.950, 0.486, 0.420

30
COCN1CC[C@@H]2C[C@H](N)[C@H]2C1
C 3.0537 -1.0460 2.9485
O 2.2907 -0.5849 1.8607
C 0.9443 -0.3275 2.2503
N 0.1591 0.1231 1.1582
C 0.5990 1.4324 0.6552
C -0.3805 2.0446 -0.3561
C -0.5397 0.9942 -1.4268
C -1.5884 0.8036 -2.5410
C -1.4576 -0.7323 -2.2432
N -2.5620 -1.6557 -2.3550
C -1.0284 -0.3199 -0.8303
C -0.0271 -0.9095 0.1250
H 3.0814 -0.3081 3.7572
H 4.0645 -1.2180 2.5907
H 2.6515 -1.9830 3.3480
H 0.9439 0.4354 3.0378
H 0.5084 -1.2509 2.6489
H 0.7078 2.0837 1.5235
H 1.5862 1.3555 0.1796
H -1.3388 2.2500 0.1254
H 0.0299 2.9865 -0.7245
H 0.4439 0.8071 -1.8735
H -1.3623 1.1643 -3.5427
H -2.5745 1.1552 -2.2314
H -0.6094 -1.1340 -2.8005
H -2.7933 -1.8341 -3.3230
H -3.3882 -1.2697 -1.9164
H -1.9466 -0.1034 -0.2708
H 0.9117 -1.1430 -0.3944
H -0.3791 -1.8155 0.6202